**Conformers, computed (isolated molecules, atoms numbered as in the SMILES, hydrogens last, machine-learned potential, ±0.1 kcal/mol)**

**CCO/C=C/N**

conformer	shape	energy above the lowest (kcal/mol)
1	C1-C2-O3-C4 179°; C2-O3-C4-C5 3°; C4-C5-N6-H14 131°	0.00
2	C1-C2-O3-C4 -175°; C2-O3-C4-C5 -132°; C4-C5-N6-H14 14°	1.10
3	C1-C2-O3-C4 79°; C2-O3-C4-C5 2°; C4-C5-N6-H14 6°	1.52
4	C1-C2-O3-C4 -80°; C2-O3-C4-C5 -156°; C4-C5-N6-H14 134°	2.47

**CCO/C=C/OC(F)(F)F**

conformer	shape	energy above the lowest (kcal/mol)
1	C1-C2-O3-C4 180°; C2-O3-C4-C5 0°; C4-C5-O6-C7 179°; C5-O6-C7-F8 -180°	0.00
2	C1-C2-O3-C4 -78°; C2-O3-C4-C5 -3°; C4-C5-O6-C7 -119°; C5-O6-C7-F8 -177°	0.49
3	C1-C2-O3-C4 176°; C2-O3-C4-C5 159°; C4-C5-O6-C7 -120°; C5-O6-C7-F8 63°	1.08
4	C1-C2-O3-C4 -74°; C2-O3-C4-C5 156°; C4-C5-O6-C7 -120°; C5-O6-C7-F8 64°	1.25
5	C1-C2-O3-C4 -180°; C2-O3-C4-C5 0°; C4-C5-O6-C7 0°; C5-O6-C7-F8 -180°	1.83

**CCO/C=C/[SiH3]**

conformer	shape	energy above the lowest (kcal/mol)
1	C1-C2-O3-C4 180°; C2-O3-C4-C5 0°	0.00
2	C1-C2-O3-C4 80°; C2-O3-C4-C5 1°	1.25
3	C1-C2-O3-C4 -179°; C2-O3-C4-C5 -174°	2.11
4	C1-C2-O3-C4 -78°; C2-O3-C4-C5 170°	2.29

**CCO/C=C\[SiH3]**

conformer	shape	energy above the lowest (kcal/mol)
1	C1-C2-O3-C4 177°; C2-O3-C4-C5 171°	0.00
2	C1-C2-O3-C4 -78°; C2-O3-C4-C5 163°	0.17
3	C1-C2-O3-C4 79°; C2-O3-C4-C5 -166°	0.19
4	C1-C2-O3-C4 180°; C2-O3-C4-C5 1°	1.19
5	C1-C2-O3-C4 -83°; C2-O3-C4-C5 -9°	2.29

**CCO/C=C\c1ccc([N+](=O)[O-])cc1**

conformer	shape	energy above the lowest (kcal/mol)
1	C1-C2-O3-C4 -180°; C2-O3-C4-C5 -180°; C4-C5-C6-C7 0°; C8-C9-N10-O11 1°	0.00
2	C1-C2-O3-C4 -78°; C2-O3-C4-C5 170°; C4-C5-C6-C7 1°; C8-C9-N10-O11 179°	0.30
3	C1-C2-O3-C4 78°; C2-O3-C4-C5 -166°; C4-C5-C6-C7 176°; C8-C9-N10-O11 179°	0.32

**CCO/C=C/c1cccs1**

conformer	shape	energy above the lowest (kcal/mol)
1	C1-C2-O3-C4 180°; C2-O3-C4-C5 0°; C4-C5-C6-C7 -180°	0.00
2	C1-C2-O3-C4 180°; C2-O3-C4-C5 0°; C4-C5-C6-C7 0°	1.02
3	C1-C2-O3-C4 80°; C2-O3-C4-C5 1°; C4-C5-C6-C7 -180°	1.37
4	C1-C2-O3-C4 179°; C2-O3-C4-C5 174°; C4-C5-C6-C7 177°	1.62
5	C1-C2-O3-C4 76°; C2-O3-C4-C5 -173°; C4-C5-C6-C7 170°	1.92